Molecules in contact (computed, gas phase, best geometry found, against the relaxed molecules far apart, ±0.4 kJ/mol)

pair                                                binding energy (kJ/mol)  closest contact
CSC (dimethyl sulfide) with CC(C)(C)C (neopentane)  11                       H···H 2.46 Å
C=C=CSC with C#C (acetylene)                        14                       H···H 2.55 Å
C=CC(=C)[SiH3] with C1CCOC1 (tetrahydrofuran)       17                       H···H 2.44 Å
Fc1ccccc1 (fluorobenzene) with O=CC=O (glyoxal)     17                       C···H 3.07 Å
C=C(C)[C@@H](C)Br with Oc1ccccc1 (phenol)           24                       H···H 2.52 Å
CC#N (acetonitrile) with NC(N)=O (urea)             27                       N···H 2.25 Å
SN1CCCO1 with Oc1ccccc1 (phenol)                    39                       O···H 1.82 Å
OC=O with NC(N)=O (urea)                            49                       H···N 1.84 Å